One bond to hydrogen stretched or pressed, calculated positions (Å) and forces (kcal/mol/Å, ±0.2). Atoms in the order of the SMILES, hydrogens last

| molecule | bond | relaxed length (Å) | length (Å) | force on H, away from its neighbour (kcal/mol/Å) | energy above the relaxed shape (kcal/mol) |
| --- | --- | --- | --- | --- | --- |
| O/C=C\C=C\Cc1ccccc1 | C3–H15 | 1.082 | 1.190 | -64.6 | 3.9 |
| C#CC/C=C(\C)CN | N8–H18 | 1.010 | 0.930 | 105.4 | 3.9 |

**O/C=C\C=C\Cc1ccccc1**

atom x y z Fx Fy Fz
O1 2.904 -2.138 0.846 0.0 -0.1 0.2
C2 2.293 -2.152 2.060 -0.1 -0.7 2.9
C3 1.152 -1.531 2.391 -18.9 -6.6 55.8
C4 0.354 -0.721 1.492 -1.4 -0.1 2.9
C5 -0.784 -0.109 1.847 -0.4 0.5 -0.9
C6 -1.637 0.739 0.943 -0.3 -0.3 0.1
C7 -1.110 0.864 -0.459 0.0 0.3 -0.3
C8 -0.221 1.884 -0.797 -0.5 -0.4 0.5
C9 0.301 1.978 -2.082 0.1 -0.4 -0.6
C10 -0.060 1.046 -3.050 0.1 0.3 0.0
C11 -0.946 0.025 -2.725 -0.3 -0.1 0.5
C12 -1.465 -0.064 -1.437 0.4 0.0 -0.2
H13 2.389 -1.604 0.236 -0.2 0.3 -0.5
H14 2.850 -2.745 2.769 0.0 0.0 -0.1
H15 0.776 -1.663 3.512 20.5 7.1 -60.8
H16 0.691 -0.596 0.467 0.3 -0.2 0.0
H17 -1.140 -0.220 2.866 0.2 -0.2 0.3
H18 -2.647 0.320 0.918 0.4 0.1 0.1
H19 -1.738 1.734 1.386 0.1 0.1 0.1
H20 0.064 2.608 -0.044 0.1 0.2 0.2
H21 0.987 2.776 -2.328 0.0 0.1 0.0
H22 0.341 1.119 -4.051 0.1 0.0 0.0
H23 -1.234 -0.701 -3.472 0.0 0.0 -0.1
H24 -2.151 -0.863 -1.186 -0.1 0.1 0.0

**C#CC/C=C(\C)CN**

atom x y z Fx Fy Fz
C1 -1.444 -3.573 -0.196 -0.2 -0.8 0.4
C2 -1.145 -2.542 -0.741 0.3 1.4 -0.7
C3 -0.761 -1.283 -1.385 -0.1 -0.3 0.0
C4 0.328 -0.576 -0.624 -0.1 -0.7 -0.3
C5 0.287 0.666 -0.133 0.1 0.3 -0.4
C6 -0.878 1.606 -0.229 0.4 0.1 -0.5
C7 1.488 1.209 0.593 -2.6 0.3 0.4
N8 1.152 1.483 1.992 -76.1 -48.6 -47.1
H9 -1.715 -4.481 0.281 0.0 -0.3 0.2
H10 -1.642 -0.653 -1.492 0.1 0.1 0.1
H11 -0.412 -1.506 -2.396 0.0 -0.1 0.1
H12 1.231 -1.158 -0.476 0.0 0.2 0.0
H13 -0.650 2.416 -0.926 -0.1 -0.3 0.1
H14 -1.792 1.122 -0.559 0.0 0.0 -0.1
H15 -1.057 2.059 0.744 0.0 0.1 0.4
H16 2.325 0.515 0.471 0.5 -0.4 0.0
H17 1.780 2.159 0.139 0.2 0.2 0.0
H18 1.868 1.892 2.423 79.8 48.7 48.7
H19 0.975 0.611 2.474 -1.9 0.1 -1.3